## Conformers (computed, gas phase, atoms numbered as in the SMILES, hydrogens last, machine-learned potential, ±0.1 kcal/mol)

### CC[C@@H]1CCC=C[C@H]1C=O

conformer,shape,ΔE (kcal/mol)
1,C1-C2-C3-C4 -68°; C7-C8-C9-O10 -118°,0.00
2,C1-C2-C3-C4 -59°; C7-C8-C9-O10 130°,0.07
3,C1-C2-C3-C4 58°; C7-C8-C9-O10 -118°,0.57
4,C1-C2-C3-C4 -57°; C7-C8-C9-O10 -104°,0.92
5,C1-C2-C3-C4 -179°; C7-C8-C9-O10 111°,1.07

### CC[C@@H]1CCC=C[C@H]1CO

conformer,shape,ΔE (kcal/mol)
1,C1-C2-C3-C4 -69°; C7-C8-C9-O10 62°; C8-C9-O10-H26 -50°,0.00
2,C1-C2-C3-C4 65°; C7-C8-C9-O10 66°; C8-C9-O10-H26 -52°,0.69
3,C1-C2-C3-C4 -58°; C7-C8-C9-O10 62°; C8-C9-O10-H26 -54°,0.69
4,C1-C2-C3-C4 -163°; C7-C8-C9-O10 -168°; C8-C9-O10-H26 -177°,1.06
5,C1-C2-C3-C4 -72°; C7-C8-C9-O10 -66°; C8-C9-O10-H26 175°,1.29

### CC[C@@H]1CCC=C[C@@H]1F

conformer,shape,ΔE (kcal/mol)
1,C1-C2-C3-C4 -179°,0.00
2,C1-C2-C3-C4 -60°,1.08
3,C1-C2-C3-C4 48°,1.88
4,C1-C2-C3-C4 -155°,2.03
5,C1-C2-C3-C4 77°,4.46

### CC[C@@H]1CCC=C[C@@H]1N(C)C

conformer,shape,ΔE (kcal/mol)
1,C1-C2-C3-C4 -173°; C7-C8-N9-C10 -56°,0.00
2,C1-C2-C3-C4 -66°; C7-C8-N9-C10 70°,0.88
3,C1-C2-C3-C4 -53°; C7-C8-N9-C10 175°,1.37
4,C1-C2-C3-C4 -57°; C7-C8-N9-C10 90°,1.60
5,C1-C2-C3-C4 -163°; C7-C8-N9-C10 -71°,2.17

### CC[C@@H]1CCC=C[C@H]1OC(C)=O

conformer,shape,ΔE (kcal/mol)
1,C1-C2-C3-C4 -69°; C7-C8-O9-C10 -81°; C8-O9-C10-C11 179°,0.00
2,C1-C2-C3-C4 57°; C7-C8-O9-C10 -132°; C8-O9-C10-C11 -179°,0.46
3,C1-C2-C3-C4 -162°; C7-C8-O9-C10 -153°; C8-O9-C10-C11 -179°,0.58
4,C1-C2-C3-C4 -168°; C7-C8-O9-C10 -77°; C8-O9-C10-C11 179°,0.67
5,C1-C2-C3-C4 -70°; C7-C8-O9-C10 60°; C8-O9-C10-C11 -179°,2.66

### CC[C@@H]1CCC=C[C@@H]1[S@@](C)=O

conformer,shape,ΔE (kcal/mol)
1,C1-C2-C3-C4 -176°; C7-C8-S9-C10 50°,0.00
2,C1-C2-C3-C4 -72°; C7-C8-S9-C10 49°,0.69
3,C1-C2-C3-C4 -173°; C7-C8-S9-C10 -57°,1.57
4,C1-C2-C3-C4 -67°; C7-C8-S9-C10 -59°,2.09
5,C1-C2-C3-C4 -137°; C7-C8-S9-C10 68°,3.00